Geometry, computed (isolated molecules, Å, at the energy minimum):

37
C16H18N2S
C -1.32 1.58 2.13
C 1.93 0.08 -0.79
N -1.97 3.38 3.41
H -0.97 0.85 5.42
H -1.34 -2.38 -1.95
C -0.66 -0.20 0.63
H -0.31 -1.10 -3.32
S 1.36 -2.92 -0.84
C -1.14 1.06 0.82
C -0.47 -0.77 -0.76
N -1.80 2.85 2.24
H 2.35 1.73 -2.15
H -0.71 0.03 -1.45
H 2.52 -1.62 -2.38
C -1.68 2.67 4.53
C -0.99 0.79 3.25
C 1.45 0.24 -3.42
C 1.02 -1.12 -0.96
H 0.66 1.49 -1.83
C -1.48 -1.89 -0.99
C -0.33 -1.00 1.77
C 1.58 0.96 -2.04
H 0.93 0.91 -4.10
H -1.41 -2.66 -0.23
H 0.05 -2.00 1.62
H -1.85 3.19 5.46
C -0.49 -0.52 3.04
C 0.76 -1.17 -3.43
C -1.19 1.38 4.50
C 1.46 -1.76 -2.23
H -1.40 1.70 -0.01
H -0.24 -1.13 3.90
H 0.99 -1.67 -4.37
H 2.45 0.09 -3.82
H -2.48 -1.47 -0.96
H 1.75 0.65 0.12
H 2.97 -0.23 -0.81

Structure: C[C@@H](c1ccc2ccnnc2c1)[C@]12CCCC[C@@H]1S2

52
C22H28N2
H -1.69 0.69 3.58
H 0.90 4.35 0.54
H 1.84 0.62 -1.70
C 0.11 2.28 0.66
C 1.36 0.26 0.42
H 1.70 2.60 -0.62
H 1.83 0.78 3.33
C 1.53 -3.45 -2.22
C -0.58 -3.82 -1.05
H 1.62 -6.23 -1.97
H -1.15 3.21 -1.46
H 0.35 0.02 2.80
H 2.08 2.06 1.44
C -0.38 0.39 -3.13
C -0.24 -6.46 -0.95
C 0.87 0.98 2.84
H 0.50 0.19 -3.74
H 1.99 -1.44 -2.69
C 0.09 -1.57 -1.65
C 0.97 0.71 -1.04
C -0.02 3.81 0.34
H 0.25 1.76 4.74
H 2.38 -0.11 0.46
H -1.23 -0.12 -3.59
H -0.57 1.46 -3.16
C 0.60 -4.35 -1.62
C -0.17 -0.08 -1.69
H 0.72 -0.56 0.73
C 1.27 -2.11 -2.23
H -2.01 2.27 4.26
N -1.36 -5.90 -0.41
H -1.96 3.33 2.11
C 1.16 1.46 1.42
H -1.93 1.91 0.01
N -1.52 -4.61 -0.46
H 0.33 2.97 3.48
C 0.04 1.94 3.68
H 0.33 4.09 -1.90
H -0.86 4.35 0.77
C -2.00 2.24 2.12
H -1.73 -2.06 -0.62
H -0.20 -7.53 -0.86
C -0.12 3.42 -1.17
H -1.25 0.60 0.95
H -3.06 1.98 2.07
C 0.69 2.18 -0.75
C -1.30 1.69 0.88
C 0.75 -5.74 -1.55
H -1.09 0.10 -1.13
C -0.81 -2.43 -1.07
H 2.43 -3.85 -2.66
C -1.46 1.75 3.46

Structure: C[C@@H](c1ccc2ccnnc2c1)[C@@H]1C[C@@H]2CCCCC[C@@]23CC[C@H]13

52
C22H28N2
C 4.83 -1.82 4.14
H -2.12 -0.64 -3.91
C 4.94 -2.22 2.84
H -3.32 -0.29 -0.39
C -0.48 1.66 -0.52
C -0.36 -2.93 -0.82
H -1.84 4.75 -0.20
C 3.80 -2.12 2.03
H -0.42 0.59 -2.81
H -0.62 1.53 0.55
N 3.68 -1.33 4.69
H 4.62 -2.89 0.18
H -1.91 2.81 1.57
H 1.34 1.32 -1.69
H 1.48 0.80 -0.02
H -2.86 -1.10 -2.36
H -0.26 3.39 -1.80
H 0.25 3.64 -0.14
H 5.87 -2.61 2.45
C -2.20 -0.39 -2.85
C -1.91 3.69 -0.42
C 1.45 -1.45 1.90
H -3.60 1.31 -2.29
H 0.35 -3.34 -1.53
C 0.35 -0.58 -1.35
N 2.61 -1.22 3.96
C -2.61 2.99 0.75
H -2.55 3.60 -1.30
C -0.89 -0.09 -2.09
H 0.58 -1.05 2.41
H 1.10 -0.98 -2.04
H -4.12 1.96 -0.35
H -3.36 3.68 1.15
H -3.96 1.40 1.29
C -2.56 1.09 -2.47
H 2.54 -2.61 -1.08
C 1.40 -1.80 0.57
C 0.80 0.84 -0.87
C 2.57 -2.33 -0.04
H -2.14 1.79 -3.19
C -2.60 0.46 -0.07
C -0.51 3.15 -0.76
H -0.53 -3.67 -0.04
H -1.30 -2.78 -1.35
C 0.14 -1.61 -0.24
C 2.64 -1.60 2.65
C -3.38 1.69 0.41
C 3.74 -2.49 0.66
H -0.62 -1.23 0.45
H -2.05 0.04 0.77
H 5.66 -1.86 4.83
C -1.64 0.88 -1.20

Structure: C[C@@H](c1ccc2ccnnc2c1)[C@@H]1C[C@H]2CCCCC[C@@]23CC[C@H]13